Geometry (calculated, isolated molecules, Å, at the energy minimum)

14
C4H8OS
H -0.239 1.312 -1.619
S 1.473 2.449 -0.261
C -1.398 -1.656 0.809
O -0.703 -0.907 -0.163
H -2.304 -1.135 1.134
H 2.170 0.871 -2.034
C 0.381 1.093 -0.760
C -0.296 0.344 0.347
H -1.673 -2.602 0.353
H -1.164 0.904 0.715
H -0.770 -1.845 1.684
H 0.403 0.218 1.182
H 2.308 0.122 -0.370
C 1.812 0.833 -1.016

Structure: COC[C@@H]1CS1

19
C7H9FO2
H -0.832 -1.403 1.254
C 0.220 -1.179 -1.445
C 1.132 -0.671 0.701
H 0.454 -2.642 1.283
O -0.233 -2.120 -0.581
H 1.037 0.060 1.502
H -2.590 1.677 1.330
C 0.177 1.226 -0.743
H 0.100 1.514 -1.792
H -1.888 0.451 -0.645
H 0.747 1.998 -0.224
C 0.076 -1.761 0.772
F 2.391 -1.248 0.808
C -1.589 1.784 0.937
H -0.924 2.466 1.450
H 1.940 0.050 -1.151
O 0.009 -1.231 -2.620
C 0.964 -0.091 -0.690
C -1.193 1.119 -0.147

Structure: C=CC[C@@H]1C(=O)OC[C@H]1F

26
C10H10N2O4
H 1.457 -1.714 2.890
H -0.969 1.856 -1.892
O 4.573 -1.953 0.611
C 0.222 -0.506 1.608
N -1.036 0.843 -0.008
H -1.177 -1.222 -1.690
C 1.229 0.129 -0.494
C -1.342 0.961 -1.412
C -1.374 -0.302 -2.219
H 1.173 0.643 -1.441
O 3.692 -2.481 2.518
C -1.715 1.611 0.908
O -1.491 1.669 2.093
C 0.144 0.162 0.383
C 1.378 -1.189 1.952
O -2.695 2.327 0.316
C 2.442 -1.206 1.065
H -0.613 -0.483 2.288
H -3.296 -0.020 -1.156
C 2.386 -0.557 -0.157
N 3.661 -1.934 1.425
H -0.987 -0.259 -3.225
H 3.235 -0.587 -0.820
H -3.100 2.824 1.037
C -2.649 0.419 -1.899
H -3.149 0.970 -2.680

Structure: O=C(O)N(c1ccc([N+](=O)[O-])cc1)C1CC1

22
C7H11NO3
C -0.058 1.180 2.065
O -2.428 0.919 1.939
C 0.904 1.006 -1.074
H -0.381 -3.057 0.353
H -0.247 1.384 3.114
H 1.070 -2.955 -1.392
C -1.331 0.652 -0.136
H -1.301 -1.592 0.983
H 1.092 -1.529 -2.443
H 2.219 -1.635 -1.110
H -2.122 -0.054 -0.376
C 1.208 -1.877 -1.418
C -1.362 0.909 1.369
O 2.045 0.729 -1.355
H 0.439 2.032 1.600
C 0.182 -1.250 -0.520
N -0.069 0.143 -0.648
H 0.605 0.320 1.963
O 0.442 2.281 -1.148
H 1.196 2.790 -1.465
C -0.545 -1.991 0.325
H -1.559 1.595 -0.625

Structure: C=C(C)N(CC(C)=O)C(=O)O

32
C15H16O
H 1.371 -0.351 -3.365
C 1.135 0.537 -0.882
H -1.661 1.203 1.095
C -1.298 0.284 3.000
C -2.280 -0.450 -2.216
C -2.465 -1.699 -1.631
H 0.093 2.278 -0.221
H -1.605 -3.207 -0.367
H -0.956 1.230 -2.445
C 2.136 0.338 -2.999
H 1.779 2.196 0.287
C -0.106 -0.273 -1.179
C -1.108 0.261 -1.989
C 0.439 1.029 1.487
H -0.639 -0.615 4.836
H 1.913 -0.141 -0.504
H -2.349 0.170 3.226
C -0.911 0.871 1.801
C -0.293 -1.526 -0.603
C 1.393 0.584 2.403
O 1.618 1.218 -2.023
C -1.469 -2.236 -0.823
H -3.377 -2.251 -1.807
H 2.445 0.708 2.175
H -3.049 -0.031 -2.849
H 2.970 -0.243 -2.595
C -0.338 -0.158 3.903
C 1.011 -0.006 3.602
C 0.865 1.613 0.170
H 0.480 -1.941 0.031
H 2.492 0.950 -3.822
H 1.764 -0.341 4.302

Structure: CO[C@@H](Cc1ccccc1)c1ccccc1

16
C5H7NO3
H -0.888 -1.101 -1.284
O 1.827 -2.206 -0.029
H -0.360 1.051 2.319
C 0.428 0.233 -0.203
H -1.796 2.074 1.792
O 1.178 -0.131 -2.322
H -1.259 1.589 -0.613
H 1.199 0.176 0.568
H -0.929 -1.284 0.462
C -0.265 -1.098 -0.388
C -0.521 1.345 0.145
C -0.840 1.634 1.542
N 1.181 0.677 -1.428
H 0.306 -3.183 -0.900
O 0.038 2.477 0.796
C 0.701 -2.254 -0.457

Structure: O=CC[C@@H](N=O)[C@H]1CO1